## Bonds broken and formed, computed (isolated molecules, 298.15 K, bond dissociation enthalpies in kcal/mol, ±0.6 kcal/mol)

COC(=O)c1ccc(C2CC2)cc1 + hydrogen ([H][H]) → O=C(O)c1ccc(C2CC2)cc1 + methane (C): ΔH -22.6 kcal/mol
  broken: O-C in COC(=O)c1ccc(C2CC2)cc1 87.2, H-H in hydrogen ([H][H]) 104.1
  formed: O-H in O=C(O)c1ccc(C2CC2)cc1 109.2, C-H in methane (C) 104.7